**Acidities of CS(=O)(=O)OC[N+](=O)[O-], computed (isolated molecules, 298.15 K, ±2 kJ/mol)**

ion formed: atom, deprotonation enthalpy (kJ/mol)
CS(=O)(=O)O[CH-][N+](=O)[O-]: C, 1424.6
[CH2-]S(=O)(=O)OC[N+](=O)[O-]: C, 1464.5